Relaxed molecules, computed positions (Å). Atoms in the order of the SMILES, hydrogens last

atom x y z
C1 -1.301 3.323 0.718
C2 -0.008 3.213 0.429
C3 0.681 1.960 0.009
O4 -0.271 0.892 -0.034
C5 0.240 -0.276 -0.408
O6 1.388 -0.489 -0.695
O7 -0.749 -1.175 -0.408
C8 -0.356 -2.495 -0.809
C9 0.280 -3.219 0.356
Cl10 0.646 -4.887 -0.144
H11 -1.716 4.275 1.015
H12 -1.964 2.473 0.665
H13 0.641 4.078 0.489
H14 1.479 1.698 0.706
H15 1.136 2.073 -0.976
H16 0.332 -2.440 -1.648
H17 -1.276 -2.986 -1.111
H18 1.214 -2.749 0.645
H19 -0.398 -3.268 1.203

Bonds of each atom but hydrogen, with their lengths:
C1: C2 1.329, H11 1.080, H12 1.079
C2: C1 1.329, C3 1.490, H13 1.083
C3: C2 1.490, O4 1.431, H14 1.091, H15 1.091
O4: C3 1.431, C5 1.329
C5: O4 1.329, O6 1.202, O7 1.337
O6: C5 1.202
O7: C5 1.337, C8 1.434
C8: O7 1.434, C9 1.512, H16 1.086, H17 1.086
C9: C8 1.512, Cl10 1.779, H18 1.085, H19 1.086
Cl10: C9 1.779

Double bonds: C1=C2, C5=O6

SMILES: C=CCOC(=O)OCCCl


atom x y z
C1 -1.641 -4.066 -1.158
C2 -1.206 -3.248 -0.205
C3 -1.837 -1.932 0.163
C4 -2.959 -1.549 -0.696
C5 -3.877 -1.220 -1.406
C6 -4.991 -0.806 -2.253
O7 -0.836 -0.903 0.219
C8 -0.250 -0.615 -0.976
C9 0.785 0.225 -1.107
C10 1.504 0.981 -0.084
C11 1.160 0.998 1.273
C12 1.903 1.745 2.181
C13 3.006 2.495 1.783
C14 3.799 3.306 2.767
C15 3.349 2.479 0.430
C16 2.614 1.740 -0.482
H17 -1.139 -5.002 -1.358
H18 -2.511 -3.819 -1.752
H19 -0.333 -3.497 0.387
H20 -2.189 -1.987 1.194
H21 -5.511 0.042 -1.813
H22 -4.635 -0.517 -3.240
H23 -5.703 -1.621 -2.371
H24 -0.680 -1.105 -1.840
H25 1.133 0.353 -2.123
H26 0.309 0.431 1.615
H27 1.614 1.742 3.225
H28 3.470 3.116 3.787
H29 4.862 3.071 2.703
H30 3.690 4.374 2.572
H31 4.203 3.052 0.089
H32 2.900 1.743 -1.526

Bonds of each atom but hydrogen, with their lengths:
C1: C2 1.329, H17 1.081, H18 1.082
C2: C1 1.329, C3 1.505, H19 1.084
C3: C2 1.505, C4 1.464, O7 1.437, H20 1.091
C4: C3 1.464, C5 1.206
C5: C4 1.206, C6 1.459
C6: C5 1.459, H21 1.088, H22 1.088, H23 1.089
O7: C3 1.437, C8 1.362
C8: O7 1.362, C9 1.339, H24 1.082
C9: C8 1.339, C10 1.461, H25 1.082
C10: C9 1.461, C11 1.400, C16 1.402
C11: C10 1.400, C12 1.391, H26 1.078
C12: C11 1.391, C13 1.392, H27 1.083
C13: C12 1.392, C14 1.502, C15 1.396
C14: C13 1.502, H28 1.088, H29 1.091, H30 1.091
C15: C13 1.396, C16 1.385, H31 1.083
C16: C10 1.402, C15 1.385, H32 1.082

Double bonds: C1=C2, C8=C9
Triple bond: C4#C5
Aromatic bonds: C10:C11, C10:C16, C11:C12, C12:C13, C13:C15, C15:C16

C3 [C@H]: H20, C4, O7 anticlockwise seen from C2
C8=C9 Z: O7 and C10 on the same side

SMILES: C=C[C@H](C#CC)O/C=C\c1ccc(C)cc1